**Electron affinities of radicals, computed (isolated molecules, 298.15 K, ±0.5 kcal/mol)**

radical	anion	electron affinity (kcal/mol)
[NH]c1cc(S)ccn1	[NH-]c1cc(S)ccn1	51.4
Nc1cc([S])ccn1	Nc1cc([S-])ccn1	63.5